**Computed conformers (isolated molecules, atoms numbered as in the SMILES, hydrogens last, ±0.4 kJ/mol)**

C#C[C@@H]1CCC[C@@](F)(CNc2ccccc2OCC)[C@@H]1/C=N\O

conformer  shape                                                                                                                                                                              energy above the lowest (kJ/mol)
1          C6-C7-C9-N10 -60°; C7-C9-N10-C11 -177°; C9-N10-C11-C12 -21°; C15-C16-O17-C18 2°; C16-O17-C18-C19 180°; C2 on C3 axial; F8 on C7 axial; C9 on C7 equatorial; C21 on C20 equatorial  0.0
2          C6-C7-C9-N10 -59°; C7-C9-N10-C11 -178°; C9-N10-C11-C12 -21°; C15-C16-O17-C18 6°; C16-O17-C18-C19 76°; C2 on C3 axial; F8 on C7 axial; C9 on C7 equatorial; C21 on C20 equatorial   5.1
3          C6-C7-C9-N10 -54°; C7-C9-N10-C11 93°; C9-N10-C11-C12 41°; C15-C16-O17-C18 6°; C16-O17-C18-C19 77°; C2 on C3 equatorial; F8 on C7 equatorial; C9 on C7 axial; C21 on C20 axial      14.2
4          C6-C7-C9-N10 69°; C7-C9-N10-C11 -173°; C9-N10-C11-C12 22°; C15-C16-O17-C18 95°; C16-O17-C18-C19 175°; hydrogen bond N10-H···O23 2.04 Å                                             19.8
5          C6-C7-C9-N10 -61°; C7-C9-N10-C11 90°; C9-N10-C11-C12 29°; C15-C16-O17-C18 -1°; C16-O17-C18-C19 -179°                                                                               21.4

N#CC[C@@H](C1CCCCCC1)[C@@H](C#N)Cc1ccc(NN)cc1Br

conformer  shape                                                                                             energy above the lowest (kJ/mol)
1          C2-C3-C4-C5 70°; C3-C4-C5-C6 -73°; C3-C4-C12-C13 54°; C4-C12-C15-C16 93°; C12-C15-C16-C17 56°     0.0
2          C2-C3-C4-C5 63°; C3-C4-C5-C6 70°; C3-C4-C12-C13 -42°; C4-C12-C15-C16 65°; C12-C15-C16-C17 75°     0.8
3          C2-C3-C4-C5 60°; C3-C4-C5-C6 66°; C3-C4-C12-C13 -42°; C4-C12-C15-C16 -173°; C12-C15-C16-C17 -77°  1.4
4          C2-C3-C4-C5 -66°; C3-C4-C5-C6 -54°; C3-C4-C12-C13 55°; C4-C12-C15-C16 -48°; C12-C15-C16-C17 -53°  5.5
5          C2-C3-C4-C5 -71°; C3-C4-C5-C6 -57°; C3-C4-C12-C13 51°; C4-C12-C15-C16 85°; C12-C15-C16-C17 60°    6.6

C#CC[C@@](N)(O)Cc1ccc(C)cc1

conformer  shape                                                                                        energy above the lowest (kJ/mol)
1          C2-C3-C4-N5 61°; C3-C4-N5-H18 -46°; C3-C4-O6-H20 -86°; C3-C4-C7-C8 171°; C4-C7-C8-C9 77°     0.0
2          C2-C3-C4-N5 -174°; C3-C4-N5-H18 -177°; C3-C4-O6-H20 50°; C3-C4-C7-C8 174°; C4-C7-C8-C9 -96°  0.9
3          C2-C3-C4-N5 -65°; C3-C4-N5-H18 170°; C3-C4-O6-H20 -56°; C3-C4-C7-C8 49°; C4-C7-C8-C9 -107°   0.9
4          C2-C3-C4-N5 -55°; C3-C4-N5-H18 -179°; C3-C4-O6-H20 178°; C3-C4-C7-C8 -177°; C4-C7-C8-C9 87°  1.0
5          C2-C3-C4-N5 62°; C3-C4-N5-H18 -50°; C3-C4-O6-H20 -77°; C3-C4-C7-C8 -56°; C4-C7-C8-C9 101°    1.8

C/C(=C/C=O)c1ccc(C#N)cc1

conformer  shape                              energy above the lowest (kJ/mol)
1          C2-C3-C4-O5 180°; C1-C2-C6-C7 90°  0.0
2          C2-C3-C4-O5 1°; C1-C2-C6-C7 82°    10.5

C/C(=C\C=O)c1ccc(C#N)cc1

conformer  shape                               energy above the lowest (kJ/mol)
1          C2-C3-C4-O5 180°; C1-C2-C6-C7 149°  0.0
2          C2-C3-C4-O5 10°; C1-C2-C6-C7 146°   3.3